Isomers, calculated (isolated molecules, 298.15 K)

C4H7BF2O2 (±0.8 kJ/mol):

isomer	enthalpy above the lowest of these (kJ/mol)
OB(O)[C@H]1C[C@H]1C(F)F	2.9
OB(O)[C@H]1C[C@@H]1C(F)F	0.0

C13H14F2N6O2S (±1.4 kJ/mol):

isomer	enthalpy above the lowest of these (kJ/mol)
O=C(Cc1cc(NC2CC2)n[nH]1)N(c1nc(/C=N\O)cs1)C(F)F	3.9
O=C(Cc1cc(NC2CC2)n[nH]1)N(c1nc(/C=N/O)cs1)C(F)F	0.0

C11H16O (±2 kJ/mol):

isomer	enthalpy above the lowest of these (kJ/mol)
COC[C@@H]1C=C[C@@H](C2CC2)C=C1	150.4
CO[C@@H]1C=C[C@@H](C2CCC2)C=C1	140.1
OC[C@@H]1C=C[C@H](C2CCC2)C=C1	98.6
C=CC[C@@H]1C=C[C@H](CCO)C=C1	80.3
CC(C)(C)[C@@H]1C=C[C@H](C=O)C=C1	21.1
CC(=O)[C@@H]1C=C[C@H](C(C)C)C=C1	0.0